Enthalpies of homolysis of CC(=O)Oc1cccc2ccc(C)cc12, computed (isolated molecules, 298.15 K, ±0.6 kcal/mol)

bond,radicals formed,enthalpy of homolysis (kcal/mol)
C-O,C[C]=O (acetyl radical) + Cc1ccc2cccc([O])c2c1,69.6
C-H,[CH2]c1ccc2cccc(OC(C)=O)c2c1 + [H] (hydrogen atom),88.9
C-C,[CH3] (methyl radical) + Cc1ccc2cccc(O[C]=O)c2c1,93.5
C-H,[CH2]C(=O)Oc1cccc2ccc(C)cc12 + [H] (hydrogen atom),98.5
C-O,CC([O])=O + Cc1ccc2ccc[c]c2c1,100.2
C-C,CC(=O)Oc1cccc2cc[c]cc12 + [CH3] (methyl radical),103.9
C-H,CC(=O)Oc1cccc2c[c]c(C)cc12 + [H] (hydrogen atom),112.7
C-H,CC(=O)Oc1cccc2[c]cc(C)cc12 + [H] (hydrogen atom),113.1
C-H,CC(=O)Oc1c[c]cc2ccc(C)cc12 + [H] (hydrogen atom),113.1
C-H,CC(=O)Oc1cccc2ccc(C)[c]c12 + [H] (hydrogen atom),113.2
C-H,CC(=O)Oc1cc[c]c2ccc(C)cc12 + [H] (hydrogen atom),113.6
C-H,CC(=O)Oc1[c]ccc2ccc(C)cc12 + [H] (hydrogen atom),114.7